Relaxed molecules: calculated positions (Å); atoms in the order of the SMILES, hydrogens last

C/C(=C/P(C)C)[S@@](C)=O

atom x y z
C1 -0.372 -1.562 -2.102
C2 -0.448 -0.779 -0.831
C3 0.598 -0.314 -0.139
P4 0.483 0.627 1.416
C5 1.882 1.780 1.115
C6 1.331 -0.568 2.525
S7 -2.132 -0.551 -0.206
C8 -2.409 1.036 -1.014
O9 -2.974 -1.540 -0.923
H10 0.667 -1.672 -2.407
H11 -0.825 -2.543 -1.971
H12 -0.931 -1.067 -2.897
H13 1.592 -0.500 -0.544
H14 2.784 1.254 0.800
H15 2.096 2.328 2.033
H16 1.606 2.502 0.348
H17 2.267 -0.927 2.095
H18 1.539 -0.084 3.479
H19 0.674 -1.416 2.708
H20 -2.222 0.928 -2.081
H21 -3.451 1.289 -0.838
H22 -1.753 1.778 -0.566

Double bonds: C2=C3, S7=O9

Angles: C1–C2–C3 126°, C1–C2–S7 114°, C3–C2–S7 120°, C2–C3–P4 125°, C3–P4–C5 98°, C3–P4–C6 99°, C5–P4–C6 99°, C2–S7–C8 96°, C2–S7–O9 106°, C8–S7–O9 106°

C2=C3 Z: S7 and P4 on the same side

C[S@@](=O)C[C@@H](N)CCl

atom x y z
C1 1.463 1.616 -1.895
S2 1.128 -0.080 -1.420
O3 2.289 -0.533 -0.609
C4 -0.217 0.292 -0.278
C5 -0.598 -0.969 0.511
N6 0.346 -1.349 1.545
C7 -1.985 -0.841 1.111
Cl8 -2.090 0.536 2.252
H9 2.304 1.590 -2.583
H10 0.587 2.033 -2.389
H11 1.723 2.183 -1.004
H12 0.103 1.085 0.397
H13 -1.046 0.650 -0.896
H14 -0.669 -1.804 -0.195
H15 1.281 -1.364 1.154
H16 0.343 -0.646 2.276
H17 -2.737 -0.665 0.347
H18 -2.224 -1.734 1.680

Double bond: S2=O3

Angles: C1–S2–O3 107°, C1–S2–C4 96°, O3–S2–C4 107°, S2–C4–C5 110°, C4–C5–N6 115°, C4–C5–C7 111°, N6–C5–C7 110°, C5–C7–Cl8 112°

C5 [C@@H]: H14, N6, C7 clockwise seen from C4